Reaction energies (calculated, gas phase, 298.15 K, ±1 kcal/mol):

reaction,heat of reaction (kcal/mol)
NCc1ccccc1N=CN1CCCCCCC1CO -> C=C1CCCCCCN1C=Nc1ccccc1CN + O,6.9
NCc1ccccc1N=CN1CCCCCCC1CO + ClCl -> NCc1ccccc1N=CN1CCCCCCC1(Cl)CO + Cl,-30.1
N#Cc1cnncc1Oc1cnoc1C(=O)Nc1ncno1 + C -> Cc1oncc1Oc1cnncc1C#N + O=CNc1ncno1,0.0
N#Cc1cnncc1Oc1cnoc1C(=O)Nc1ncno1 + ClCl -> N#Cc1c(Oc2cnoc2C(=O)Nc2ncno2)cnnc1Cl + Cl,-27.2
NNC1CNC(N)N1 + ClCl -> NNC1NC(N)NC1Cl + Cl,-31.1
NNC1CNC(N)N1 + ClCl -> NNC1CNC(N)(Cl)N1 + Cl,-37.2